**Conformers (calculated, gas phase, atoms numbered as in the SMILES, hydrogens last, ±0.4 kJ/mol)**

CSc1c(O)cccc1/C=N\C1(NN)CCC1

| conformer | shape | energy above the lowest (kJ/mol) |
| --- | --- | --- |
| 1 | C1-S2-C3-C4 105°; C3-C4-O5-H21 0°; C8-C9-C10-N11 -58°; C10-N11-C12-N13 117°; N11-C12-N13-N14 -62° | 0.0 |
| 2 | C1-S2-C3-C4 75°; C3-C4-O5-H21 10°; C8-C9-C10-N11 -59°; C10-N11-C12-N13 -49°; N11-C12-N13-N14 -52° | 6.8 |
| 3 | C1-S2-C3-C4 85°; C3-C4-O5-H21 7°; C8-C9-C10-N11 54°; C10-N11-C12-N13 -95°; N11-C12-N13-N14 -63° | 10.4 |
| 4 | C1-S2-C3-C4 87°; C3-C4-O5-H21 6°; C8-C9-C10-N11 90°; C10-N11-C12-N13 129°; N11-C12-N13-N14 -61° | 13.1 |

C[C@@](F)(/C=N/O)N(C(=O)O)C(=O)c1nnc([Si](C)(C)C)s1

| conformer | shape | energy above the lowest (kJ/mol) |
| --- | --- | --- |
| 1 | C1-C2-C4-N5 48°; C4-N5-O6-H26 -178°; C1-C2-N7-C8 -175°; C2-N7-C8-O9 14°; N7-C8-O10-H27 -177° | 0.0 |
| 2 | C1-C2-C4-N5 18°; C4-N5-O6-H26 180°; C1-C2-N7-C8 -42°; C2-N7-C8-O9 19°; N7-C8-O10-H27 -175° | 2.8 |
| 3 | C1-C2-C4-N5 52°; C4-N5-O6-H26 -178°; C1-C2-N7-C8 -179°; C2-N7-C8-O9 -164°; N7-C8-O10-H27 -177° | 4.1 |
| 4 | C1-C2-C4-N5 103°; C4-N5-O6-H26 -178°; C1-C2-N7-C8 -43°; C2-N7-C8-O9 26°; N7-C8-O10-H27 -175° | 4.9 |

C[C@@](F)(/C=N\O)N(C(=O)O)C(=O)c1nnc([Si](C)(C)C)s1

| conformer | shape | energy above the lowest (kJ/mol) |
| --- | --- | --- |
| 1 | C1-C2-C4-N5 -175°; C4-N5-O6-H26 -179°; C1-C2-N7-C8 -82°; C2-N7-C8-O9 14°; N7-C8-O10-H27 4°; hydrogen bond O10-H···O12 1.63 Å | 0.0 |
| 2 | C1-C2-C4-N5 67°; C4-N5-O6-H26 172°; C1-C2-N7-C8 173°; C2-N7-C8-O9 19°; N7-C8-O10-H27 -174° | 4.1 |
| 3 | C1-C2-C4-N5 68°; C4-N5-O6-H26 178°; C1-C2-N7-C8 -19°; C2-N7-C8-O9 37°; N7-C8-O10-H27 -171° | 4.5 |
| 4 | C1-C2-C4-N5 71°; C4-N5-O6-H26 179°; C1-C2-N7-C8 -170°; C2-N7-C8-O9 160°; N7-C8-O10-H27 176° | 10.5 |
| 5 | C1-C2-C4-N5 5°; C4-N5-O6-H26 177°; C1-C2-N7-C8 -57°; C2-N7-C8-O9 -17°; N7-C8-O10-H27 -1°; hydrogen bond O10-H···O12 1.65 Å | 17.1 |

CNc1[nH]nc2cc(NC(=O)c3ccncn3)cnc12

| conformer | shape | energy above the lowest (kJ/mol) |
| --- | --- | --- |
| 1 | C1-N2-C3-N4 27°; C7-C8-N9-C10 2°; C8-N9-C10-O11 0°; N9-C10-C12-C13 -180°; hydrogen bond N9-H···N17 2.13 Å | 0.0 |
| 2 | C1-N2-C3-N4 27°; C7-C8-N9-C10 -177°; C8-N9-C10-O11 -1°; N9-C10-C12-C13 -180°; hydrogen bond N9-H···N17 2.11 Å | 5.4 |
| 3 | C1-N2-C3-N4 -168°; C7-C8-N9-C10 0°; C8-N9-C10-O11 0°; N9-C10-C12-C13 180°; hydrogen bond N9-H···N17 2.13 Å | 5.5 |
| 4 | C1-N2-C3-N4 169°; C7-C8-N9-C10 -179°; C8-N9-C10-O11 0°; N9-C10-C12-C13 180°; hydrogen bond N9-H···N17 2.11 Å | 11.0 |

Cc1cc(F)cc(S(C)(=O)=O)c1OC(F)(F)F

| conformer | shape | energy above the lowest (kJ/mol) |
| --- | --- | --- |
| 1 | C6-C7-S8-C9 116°; C7-C12-O13-C14 -102°; C12-O13-C14-F15 23° | 0.0 |
| 2 | C6-C7-S8-C9 80°; C7-C12-O13-C14 94°; C12-O13-C14-F15 -174° | 9.3 |

C[C@@H]([P@@](C)[C@]1(S(=O)(=O)Nc2c[nH]cn2)CCNN1)[Si](C)(C)C

| conformer | shape | energy above the lowest (kJ/mol) |
| --- | --- | --- |
| 1 | C1-C2-P3-C4 -156°; C2-P3-C5-S6 -57°; P3-C5-S6-O7 53°; C5-S6-N9-C10 78°; S6-N9-C10-C11 63°; hydrogen bond N17-H···N14 2.20 Å | 0.0 |
| 2 | C1-C2-P3-C4 152°; C2-P3-C5-S6 -72°; P3-C5-S6-O7 55°; C5-S6-N9-C10 -71°; S6-N9-C10-C11 -57°; hydrogen bond N17-H···N14 2.21 Å | 14.0 |
| 3 | C1-C2-P3-C4 150°; C2-P3-C5-S6 82°; P3-C5-S6-O7 171°; C5-S6-N9-C10 77°; S6-N9-C10-C11 42° | 30.6 |
| 4 | C1-C2-P3-C4 -179°; C2-P3-C5-S6 -40°; P3-C5-S6-O7 64°; C5-S6-N9-C10 106°; S6-N9-C10-C11 19° | 30.8 |
| 5 | C1-C2-P3-C4 -57°; C2-P3-C5-S6 164°; P3-C5-S6-O7 169°; C5-S6-N9-C10 -100°; S6-N9-C10-C11 7° | 46.0 |